## Computed electron affinities of radicals (gas phase, 298.15 K, ±0.4 kcal/mol)

radical: anion, electron affinity (kcal/mol)
CP(C)(=O)C[NH]: CP(C)(=O)C[NH-], 32.6